Computed bond dissociation enthalpy by substituent (gas phase, 298.15 K, ±2 kJ/mol)

| substituent | molecule | product | bond dissociation enthalpy (kJ/mol) |
| --- | --- | --- | --- |
| mercapto | O=C(C[N+](=O)[O-])c1cccc(S)c1 | O=C(C[N+](=O)[O-])c1c[c]cc(S)c1 + [H] | 474.3 |
| vinyl | C=Cc1cccc(C(=O)C[N+](=O)[O-])c1 | C=Cc1c[c]cc(C(=O)C[N+](=O)[O-])c1 + [H] | 473.1 |
| fluoro | O=C(C[N+](=O)[O-])c1cccc(F)c1 | O=C(C[N+](=O)[O-])c1c[c]cc(F)c1 + [H] | 475.5 |
| isopropyl | CC(C)c1cccc(C(=O)C[N+](=O)[O-])c1 | CC(C)c1c[c]cc(C(=O)C[N+](=O)[O-])c1 + [H] | 472.1 |
| chloro | O=C(C[N+](=O)[O-])c1cccc(Cl)c1 | O=C(C[N+](=O)[O-])c1c[c]cc(Cl)c1 + [H] | 474.3 |
| methylsulfonyl | CS(=O)(=O)c1cccc(C(=O)C[N+](=O)[O-])c1 | CS(=O)(=O)c1c[c]cc(C(=O)C[N+](=O)[O-])c1 + [H] | 475.4 |
| aminomethyl | NCc1cccc(C(=O)C[N+](=O)[O-])c1 | NCc1c[c]cc(C(=O)C[N+](=O)[O-])c1 + [H] | 472.7 |
| dimethylamino | CN(C)c1cccc(C(=O)C[N+](=O)[O-])c1 | CN(C)c1c[c]cc(C(=O)C[N+](=O)[O-])c1 + [H] | 471.8 |
| trifluoromethyl | O=C(C[N+](=O)[O-])c1cccc(C(F)(F)F)c1 | O=C(C[N+](=O)[O-])c1c[c]cc(C(F)(F)F)c1 + [H] | 476.2 |
| cyclopropyl | O=C(C[N+](=O)[O-])c1cccc(C2CC2)c1 | O=C(C[N+](=O)[O-])c1c[c]cc(C2CC2)c1 + [H] | 472.3 |
| ethyl | CCc1cccc(C(=O)C[N+](=O)[O-])c1 | CCc1c[c]cc(C(=O)C[N+](=O)[O-])c1 + [H] | 472.4 |
| cyano | N#Cc1cccc(C(=O)C[N+](=O)[O-])c1 | N#Cc1c[c]cc(C(=O)C[N+](=O)[O-])c1 + [H] | 476.4 |